**Computed electron affinities of radicals (isolated molecules, 298.15 K, ±2 kJ/mol)**

radical,anion,electron affinity (kJ/mol)
[NH]CN1CCC(C2CC2)C1,[NH-]CN1CCC(C2CC2)C1,101.7
[NH]CN1CCC(CO)C1,[NH-]CN1CCC(CO)C1,119.8
NCN1CCC(C[O])C1,NCN1CCC(C[O-])C1,200.4
[NH]CN1CCC(Cc2ccccc2)C1,[NH-]CN1CCC(Cc2ccccc2)C1,103.3
NCN1CCC([O])C1,NCN1CCC([O-])C1,203.6
[NH]CN1CCC(S)C1,[NH-]CN1CCC(S)C1,122.7
NCN1CCC([S])C1,NCN1CCC([S-])C1,218.4
[NH]CN1CCC([N+](=O)[O-])C1,[NH-]CN1CCC([N+](=O)[O-])C1,149.0